# Enthalpies of homolysis, computed (gas phase, 298.15 K, ±0.02 eV)

## CS(=O)CC=O

bond	radicals formed	enthalpy of homolysis (eV)
C-S	[CH3] + O=CC[S]=O	2.376
C-S	C[S]=O + [CH2]C=O	1.947
C-C	[CH2]S(C)=O + [CH]=O	3.522
C-H	[CH2]S(=O)CC=O + [H]	4.398
C-H	CS(=O)[CH]C=O + [H]	3.990
C-H	CS(=O)C[C]=O + [H]	3.871

## NCc1ncncn1

bond	radicals formed	enthalpy of homolysis (eV)
C-N	[NH2] + [CH2]c1ncncn1	3.343
C-C	[CH2]N + [c]1ncncn1	4.120
N-H	[NH]Cc1ncncn1 + [H]	4.356
C-H	N[CH]c1ncncn1 + [H]	3.232
C-H	NCc1n[c]ncn1 + [H]	4.671

## CS(=O)(=O)c1ccncc1[N+](=O)[O-]

bond	radicals formed	enthalpy of homolysis (eV)
C-S	[CH3] + O=[N+]([O-])c1cnccc1[S](=O)=O	3.162
C-S	C[S](=O)=O + O=[N+]([O-])c1[c]ccnc1	3.317
C-H	[CH2]S(=O)(=O)c1ccncc1[N+](=O)[O-] + [H]	4.522
C-H	CS(=O)(=O)c1[c]cncc1[N+](=O)[O-] + [H]	5.020
C-H	CS(=O)(=O)c1c[c]ncc1[N+](=O)[O-] + [H]	4.723
C-H	CS(=O)(=O)c1ccn[c]c1[N+](=O)[O-] + [H]	4.750
C-N	CS(=O)(=O)c1[c]cncc1 + O=[N+][O-]	2.885

## CC(=O)CNCCN

bond	radicals formed	enthalpy of homolysis (eV)
C-C	[CH3] + NCCNC[C]=O	3.608
C-C	C[C]=O + [CH2]NCCN	3.272
C-N	[CH2]C(C)=O + [NH]CCN	3.336
C-N	CC(=O)C[NH] + [CH2]CN	3.636
C-C	[CH2]NCC(C)=O + [CH2]N	3.265
C-N	[CH2]CNCC(C)=O + [NH2]	3.756
C-H	[CH2]C(=O)CNCCN + [H]	4.165
C-H	CC(=O)[CH]NCCN + [H]	3.244
N-H	CC(=O)C[N]CCN + [H]	4.145
C-H	CC(=O)CN[CH]CN + [H]	3.961
C-H	CC(=O)CNC[CH]N + [H]	3.926
N-H	CC(=O)CNCC[NH] + [H]	4.356

## Fc1ccc(Cl)s1

bond	radicals formed	enthalpy of homolysis (eV)
C-F	[F] + Clc1cc[c]s1	5.354
C-Cl	Fc1cc[c]s1 + [Cl]	4.228
C-H	Fc1[c]cc(Cl)s1 + [H]	5.109
C-H	Fc1c[c]c(Cl)s1 + [H]	5.078

## O=C(Oc1nccc(B(O)O)c1NO)c1ccnnc1F

bond	radicals formed	enthalpy of homolysis (eV)
C-O	O=[C]c1ccnnc1F + [O]c1nccc(B(O)O)c1NO	3.253
C-O	[O]C(=O)c1ccnnc1F + ONc1[c]nccc1B(O)O	4.361
C-B	O=C(Oc1ncc[c]c1NO)c1ccnnc1F + O[B]O	5.260
B-O	O=C(Oc1nccc([B]O)c1NO)c1ccnnc1F + [OH]	6.661
C-N	O=C(Oc1[c]c(B(O)O)ccn1)c1ccnnc1F + [NH]O	3.780
N-O	[NH]c1c(B(O)O)ccnc1OC(=O)c1ccnnc1F + [OH]	2.018
C-C	O=[C]Oc1nccc(B(O)O)c1NO + Fc1[c]ccnn1	4.413
C-F	O=C(Oc1nccc(B(O)O)c1NO)c1[c]nncc1 + [F]	5.353
C-H	O=C(Oc1n[c]cc(B(O)O)c1NO)c1ccnnc1F + [H]	4.733
C-H	O=C(Oc1nc[c]c(B(O)O)c1NO)c1ccnnc1F + [H]	4.967
O-H	[O]B(O)c1ccnc(OC(=O)c2ccnnc2F)c1NO + [H]	5.036
N-H	O=C(Oc1nccc(B(O)O)c1[N]O)c1ccnnc1F + [H]	3.338
O-H	[O]Nc1c(B(O)O)ccnc1OC(=O)c1ccnnc1F + [H]	3.139
C-H	O=C(Oc1nccc(B(O)O)c1NO)c1[c]cnnc1F + [H]	4.969
C-H	O=C(Oc1nccc(B(O)O)c1NO)c1c[c]nnc1F + [H]	4.806